Tautomeric equilibria (computed, gas phase, 298.15 K, ±0.2 kcal/mol):

{"tautomer_a": "CC(=S)CCl", "tautomer_b": "CC(S)=CCl", "delta_h_a_to_b_kcal_per_mol": -1.5, "delta_g_a_to_b_kcal_per_mol": -1.2}
{"tautomer_a": "CC(=S)CCl", "tautomer_b": "C=C(S)CCl", "delta_h_a_to_b_kcal_per_mol": 1.5, "delta_g_a_to_b_kcal_per_mol": 1.9}